Calculated forces (±0.00018 hartree/bohr), one bond to hydrogen stretched or pressed. Atoms in the order of the SMILES, hydrogens last

| molecule | bond | relaxed length (bohr) | length (bohr) | force on H, away from its neighbour (hartree/bohr) | energy above the relaxed shape (hartree) |
| --- | --- | --- | --- | --- | --- |
| O[C@H]1C=CCC1 | O1–H7 | 1.813 | 2.358 | -0.1109 | 0.0419 |
| [SiH3][C@H]1C[C@H]1/C=C\c1ccccc1 | Si1–H14 | 2.792 | 3.352 | -0.0555 | 0.0193 |
| CCP(=O)(O)O | C1–H8 | 2.056 | 2.673 | -0.0883 | 0.0369 |
| C=C(C)[C@](O)(C#N)CCC | C1–H12 | 2.043 | 2.451 | -0.0814 | 0.0203 |